Relaxed molecules: computed positions (Å); atoms in the order of the SMILES, hydrogens last

## C=C[C@H]([SiH3])OC/C=C\C(=O)O

atom x y z
C1 0.474 -2.671 -0.188
C2 0.180 -2.236 1.036
C3 -0.714 -1.069 1.330
Si4 -2.421 -1.655 1.909
O5 -0.960 -0.246 0.199
C6 0.125 0.631 -0.077
C7 -0.222 1.368 -1.328
C8 0.513 2.307 -1.932
C9 1.813 2.741 -1.401
O10 2.342 2.324 -0.399
O11 2.379 3.690 -2.176
H12 0.089 -2.168 -1.064
H13 1.108 -3.532 -0.335
H14 0.571 -2.755 1.905
H15 -0.268 -0.471 2.137
H16 -2.247 -2.581 3.048
H17 -3.082 -2.356 0.796
H18 -3.225 -0.496 2.337
H19 0.273 1.324 0.756
H20 1.057 0.072 -0.199
H21 -1.173 1.090 -1.765
H22 0.170 2.781 -2.838
H23 3.220 3.912 -1.756

Bonds of each atom but hydrogen, with their lengths:
C1: C2 1.332, H12 1.081, H13 1.079
C2: C1 1.332, C3 1.499, H14 1.085
C3: C2 1.499, Si4 1.895, O5 1.420, H15 1.099
Si4: C3 1.895, H16 1.478, H17 1.472, H18 1.474
O5: C3 1.420, C6 1.422
C6: O5 1.422, C7 1.493, H19 1.094, H20 1.094
C7: C6 1.493, C8 1.337, H21 1.083
C8: C7 1.337, C9 1.470, H22 1.078
C9: C8 1.470, O10 1.207, O11 1.350
O10: C9 1.207
O11: C9 1.350, H23 0.966

Angles: C1–C2–C3 124°, C2–C3–Si4 111°, C2–C3–O5 113°, Si4–C3–O5 105°, C3–O5–C6 112°, O5–C6–C7 107°, C6–C7–C8 127°, C7–C8–C9 122°, C8–C9–O10 126°, C8–C9–O11 112°, O10–C9–O11 122°

C3 [C@H]: H15, Si4, O5 anticlockwise seen from C2
C7=C8 Z: C6 and C9 on the same side

## O=C/C=C/C=C\C=C\O

atom x y z
O1 -1.470 3.682 -2.620
C2 -0.907 2.723 -2.137
C3 -1.314 2.062 -0.901
C4 -0.627 0.998 -0.439
C5 -0.958 0.285 0.768
C6 -0.289 -0.787 1.251
C7 0.867 -1.423 0.666
C8 1.438 -2.487 1.250
O9 2.517 -3.164 0.800
H10 -0.019 2.284 -2.630
H11 -2.178 2.458 -0.383
H12 0.227 0.664 -1.018
H13 -1.813 0.646 1.324
H14 -0.649 -1.227 2.175
H15 1.284 -1.041 -0.258
H16 1.064 -2.909 2.172
H17 2.825 -2.764 -0.019

Bonds of each atom but hydrogen, with their lengths:
O1: C2 1.212
C2: O1 1.212, C3 1.460, H10 1.106
C3: C2 1.460, C4 1.348, H11 1.082
C4: C3 1.348, C5 1.440, H12 1.084
C5: C4 1.440, C6 1.353, H13 1.082
C6: C5 1.353, C7 1.443, H14 1.085
C7: C6 1.443, C8 1.341, H15 1.083
C8: C7 1.341, O9 1.351, H16 1.081
O9: C8 1.351, H17 0.962

Angles: O1–C2–C3 124°, C2–C3–C4 120°, C3–C4–C5 124°, C4–C5–C6 125°, C5–C6–C7 127°, C6–C7–C8 121°, C7–C8–O9 126°

C3=C4 E: C2 and C5 on opposite sides
C5=C6 Z: C4 and C7 on the same side
C7=C8 E: C6 and O9 on opposite sides